**Calculated reaction thermochemistry (gas phase, 298.15 K, from a machine-learned potential, ±3 kJ/mol)**

reaction,type,heat of reaction (kJ/mol)
CC(=O)OOC(=O)CO → CC(=O)OOC(=O)C=O + [H][H],loss of hydrogen from the alcohol,112.1
CC(=O)OOC(=O)CO + ClCl → CC(=O)OOC(=O)C(O)Cl + Cl,chlorination of a saturated carbon,-118.5
CC(=O)OOC(=O)CO + ClCl → O=C(CO)OOC(=O)CCl + Cl,chlorination of a saturated carbon,-88.4
CC(=O)OOC(=O)CO + C → CC + O=COOC(=O)CO,exchange of groups with methane,46.8
CC(=O)OOC(=O)CS + [H][H] → CC(=O)O + O=C(O)CS,reduction of the peroxide with hydrogen,-333.6
CC(=O)OOC(=O)CS + ClCl → O=C(CS)OOC(=O)CCl + Cl,chlorination of a saturated carbon,-89.0
CC(=O)OOC(=O)CS + ClCl → CC(=O)OOC(=O)C(S)Cl + Cl,chlorination of a saturated carbon,-98.9
CC(=O)OOC(=O)CS + C → CC(=O)OOC(C)=O + CS,exchange of groups with methane,1.9
CC(=O)OOC(=O)C[N+](=O)[O-] + ClCl → CC(=O)OOC(=O)C(Cl)[N+](=O)[O-] + Cl,chlorination of a saturated carbon,-83.9
CC(=O)OOC(=O)C[N+](=O)[O-] + 3 [H][H] → CC(=O)OOC(=O)CN + 2 O,reduction of the nitro group with hydrogen,-466.3
CC(=O)OOC(=O)C[N+](=O)[O-] + ClCl → O=C(CCl)OOC(=O)C[N+](=O)[O-] + Cl,chlorination of a saturated carbon,-86.0
CC(=O)OOC(=O)C[N+](=O)[O-] + C → CC(=O)OOC(C)=O + C[N+](=O)[O-],exchange of groups with methane,-20.3
CC(=O)OOC(=O)C[SiH3] + ClCl → O=C(C[SiH3])OOC(=O)CCl + Cl,chlorination of a saturated carbon,-90.0
CC(=O)OOC(=O)C[SiH3] + C → CC(=O)OOC(C)=O + C[SiH3],exchange of groups with methane,7.5
CC(=O)OOC(=O)C[SiH3] + ClCl → CC(=O)OOC(=O)C([SiH3])Cl + Cl,chlorination of a saturated carbon,-91.5
CC(=O)OOC(=O)C[SiH3] + [H][H] → CC(=O)O + O=C(O)C[SiH3],reduction of the peroxide with hydrogen,-327.1